Computed enthalpies of isomers (gas phase, 298.15 K)

C14H19ClN2O3 (±0.3 kcal/mol):

| isomer | enthalpy above the lowest of these (kcal/mol) |
| --- | --- |
| COC(=O)c1nnccc1C(C)(C)CO[C@H]1C[C@H](Cl)C1 | 0.9 |
| COC(=O)c1nnccc1C(C)(C)CO[C@H]1C[C@@H](Cl)C1 | 0.0 |

C12H12F3NO (±0.3 kcal/mol):

| isomer | enthalpy above the lowest of these (kcal/mol) |
| --- | --- |
| C=C[C@@H](O/C=C\C(F)(F)F)c1ccc(N)cc1 | 2.6 |
| C=C[C@@H](O/C=C/C(F)(F)F)c1ccc(N)cc1 | 0.0 |

C9H14O2 (±0.2 kcal/mol):

| isomer | enthalpy above the lowest of these (kcal/mol) |
| --- | --- |
| CC[C@@H]1C(=O)OC[C@@H]1C1CC1 | 0.8 |
| CC[C@@H]1C(=O)OC[C@H]1C1CC1 | 0.0 |

C12H23NO (±0.2 kcal/mol):

| isomer | enthalpy above the lowest of these (kcal/mol) |
| --- | --- |
| C[C@@H]1CC[C@@H]2CC[C@@H]2CO[C@@H]1N(C)C | 5.0 |
| C[C@@H]1CC[C@H]2CC[C@@H]2CO[C@@H]1N(C)C | 2.5 |
| C[C@@H]1CC[C@@H]2CC[C@@H]2CO[C@H]1N(C)C | 2.2 |
| C[C@@H]1CC[C@H]2CC[C@@H]2CO[C@H]1N(C)C | 0.0 |

C12H17FO2 (±0.2 kcal/mol):

| isomer | enthalpy above the lowest of these (kcal/mol) |
| --- | --- |
| CC(C)[C@@H](O)[C@H](O)Cc1ccc(F)cc1 | 0.5 |
| CC(C)[C@@H](O)[C@@H](O)Cc1ccc(F)cc1 | 0.0 |

C10H16 (±0.2 kcal/mol):

| isomer | enthalpy above the lowest of these (kcal/mol) |
| --- | --- |
| CC(C)/C=C\C=C/C1CC1 | 2.8 |
| CC(C)/C=C/C=C\C1CC1 | 1.5 |
| CC(C)/C=C\C=C\C1CC1 | 1.2 |
| CC(C)/C=C/C=C/C1CC1 | 0.0 |

C7H12N2O (±0.5 kcal/mol):

| isomer | enthalpy above the lowest of these (kcal/mol) |
| --- | --- |
| C#CN1CCO[C@@H](CN)C1 | 64.4 |
| CCN1CCO[C@@H](C#N)C1 | 27.5 |
| CC[C@@H]1CN(C#N)CCO1 | 24.3 |
| C=C[C@@H]1CCN(C(N)=O)C1 | 0.0 |

C4H5N5O5S2 (±0.3 kcal/mol):

| isomer | enthalpy above the lowest of these (kcal/mol) |
| --- | --- |
| N[C@@]1([N+](=O)[O-])S[C@]1(O)S(=O)(=O)c1cnn[nH]1 | 2.1 |
| N[C@@]1([N+](=O)[O-])S[C@@]1(O)S(=O)(=O)c1cnn[nH]1 | 0.0 |